## Bond strengths (computed, isolated molecules, 298.15 K, machine-learned potential, ±0.4 kcal/mol)

### C=CC(O)CCO

bond: radicals formed; bond dissociation enthalpy (kcal/mol)
- C-C: [CH]=C (vinyl radical) + O[CH]CCO; 96.0
- C-O: C=C[CH]CCO + [OH] (hydroxyl radical); 83.5
- C-C: C=C[CH]O + [CH2]CO; 73.2
- C-C: [CH2]C(O)C=C + [CH2]O; 89.4
- C-O: [CH2]CC(O)C=C + [OH] (hydroxyl radical); 95.9
- C-H: [CH]=CC(O)CCO + [H] (hydrogen atom); 112.2
- C-H: C=[C]C(O)CCO + [H] (hydrogen atom); 108.9
- C-H: C=C[C](O)CCO + [H] (hydrogen atom); 78.6
- O-H: C=CC([O])CCO + [H] (hydrogen atom); 106.8
- C-H: C=CC(O)[CH]CO + [H] (hydrogen atom); 101.5
- C-H: C=CC(O)C[CH]O + [H] (hydrogen atom); 93.5
- O-H: C=CC(O)CC[O] + [H] (hydrogen atom); 106.0

### CSC(=O)CS

- C-S: [CH3] (methyl radical) + O=C([S])CS; 74.5
- C-S: C[S] + O=[C]CS; 74.8
- C-C: CS[C]=O + [CH2]S; 75.3
- C-S: [CH2]C(=O)SC + [SH] (sulfanyl radical); 68.3
- C-H: [CH2]SC(=O)CS + [H] (hydrogen atom); 95.8
- C-H: CSC(=O)[CH]S + [H] (hydrogen atom); 82.5
- S-H: CSC(=O)C[S] + [H] (hydrogen atom); 87.9